# Calculated conformers (gas phase, atoms numbered as in the SMILES, hydrogens last, from a machine-learned potential, ±0.4 kJ/mol)

## COC(=O)[C@@H](C[C@@]12C[C@@H]1C[C@@H]1CCCC[C@@H]1N2)C(=O)c1nnns1

{"conformer": "1", "shape": "C1-O2-C3-O4 1°; O2-C3-C5-C6 31°; C3-C5-C6-C7 175°; C5-C6-C7-C8 82°; C3-C5-C18-O19 114°", "delta_e_kj_per_mol": 0.00}
{"conformer": "2", "shape": "C1-O2-C3-O4 1°; O2-C3-C5-C6 33°; C3-C5-C6-C7 -175°; C5-C6-C7-C8 -154°; C3-C5-C18-O19 121°", "delta_e_kj_per_mol": 5.67}
{"conformer": "3", "shape": "C1-O2-C3-O4 1°; O2-C3-C5-C6 95°; C3-C5-C6-C7 -51°; C5-C6-C7-C8 91°; C3-C5-C18-O19 -124°", "delta_e_kj_per_mol": 26.73}

## COC(=O)[C@@H](C[C@@]12C[C@@H]1C[C@H]1CCCC[C@@H]1N2)C(=O)c1nnns1

{"conformer": "1", "shape": "C1-O2-C3-O4 -9°; O2-C3-C5-C6 161°; C3-C5-C6-C7 64°; C5-C6-C7-C8 -176°; C3-C5-C18-O19 168°", "delta_e_kj_per_mol": 0.00}
{"conformer": "2", "shape": "C1-O2-C3-O4 -3°; O2-C3-C5-C6 -48°; C3-C5-C6-C7 -73°; C5-C6-C7-C8 -157°; C3-C5-C18-O19 -18°", "delta_e_kj_per_mol": 10.10}
{"conformer": "3", "shape": "C1-O2-C3-O4 -1°; O2-C3-C5-C6 -176°; C3-C5-C6-C7 -171°; C5-C6-C7-C8 -160°; C3-C5-C18-O19 -73°", "delta_e_kj_per_mol": 17.16}
{"conformer": "4", "shape": "C1-O2-C3-O4 6°; O2-C3-C5-C6 47°; C3-C5-C6-C7 70°; C5-C6-C7-C8 97°; C3-C5-C18-O19 -46°", "delta_e_kj_per_mol": 17.81}
{"conformer": "5", "shape": "C1-O2-C3-O4 -1°; O2-C3-C5-C6 64°; C3-C5-C6-C7 -160°; C5-C6-C7-C8 -154°; C3-C5-C18-O19 -103°", "delta_e_kj_per_mol": 17.91}

## CC(=O)NN1CCO[C@@H](C=O)C1

{"conformer": "1", "shape": "C1-C2-N4-N5 -176°; C2-N4-N5-C6 -64°; O8-C9-C10-O11 174°; N4 on N5 equatorial; C10 on C9 equatorial", "delta_e_kj_per_mol": 0.00}
{"conformer": "2", "shape": "C1-C2-N4-N5 -4°; C2-N4-N5-C6 124°; O8-C9-C10-O11 165°; N4 on N5 equatorial; C10 on C9 equatorial", "delta_e_kj_per_mol": 0.56}
{"conformer": "3", "shape": "C1-C2-N4-N5 174°; C2-N4-N5-C6 66°; O8-C9-C10-O11 166°; N4 on N5 equatorial; C10 on C9 axial", "delta_e_kj_per_mol": 2.87}
{"conformer": "4", "shape": "C1-C2-N4-N5 3°; C2-N4-N5-C6 116°; O8-C9-C10-O11 3°; N4 on N5 equatorial; C10 on C9 equatorial", "delta_e_kj_per_mol": 11.41}

## CC(=O)N[C@@H](N)C(=O)O

{"conformer": "1", "shape": "C1-C2-N4-C5 -171°; C2-N4-C5-N6 161°; N4-C5-N6-H15 124°; N4-C5-C7-O8 -121°; C5-C7-O9-H17 -3°; hydrogen bond N6-H···O8 2.12 Å; hydrogen bond O9-H···O3 1.69 Å", "delta_e_kj_per_mol": 0.00}
{"conformer": "2", "shape": "C1-C2-N4-C5 171°; C2-N4-C5-N6 71°; N4-C5-N6-H15 -72°; N4-C5-C7-O8 23°; C5-C7-O9-H17 8°; hydrogen bond O9-H···N6 1.99 Å", "delta_e_kj_per_mol": 0.52}
{"conformer": "3", "shape": "C1-C2-N4-C5 -167°; C2-N4-C5-N6 -64°; N4-C5-N6-H15 -74°; N4-C5-C7-O8 33°; C5-C7-O9-H17 8°; hydrogen bond N6-H···O3 2.16 Å; hydrogen bond O9-H···N6 1.96 Å", "delta_e_kj_per_mol": 11.39}
{"conformer": "4", "shape": "C1-C2-N4-C5 179°; C2-N4-C5-N6 139°; N4-C5-N6-H15 -84°; N4-C5-C7-O8 -149°; C5-C7-O9-H17 176°", "delta_e_kj_per_mol": 20.61}
{"conformer": "5", "shape": "C1-C2-N4-C5 169°; C2-N4-C5-N6 156°; N4-C5-N6-H15 -69°; N4-C5-C7-O8 0°; C5-C7-O9-H17 -180°", "delta_e_kj_per_mol": 21.00}

## OB(O)[C@@H]1CC[C@@H]([C@@H]2CO2)C1

{"conformer": "1", "shape": "H12-O1-B2-O3 0°; O1-B2-O3-H13 179°; O1-B2-C4-C5 65°; C6-C7-C8-C9 145°", "delta_e_kj_per_mol": 0.00}
{"conformer": "2", "shape": "H12-O1-B2-O3 0°; O1-B2-O3-H13 180°; O1-B2-C4-C5 59°; C6-C7-C8-C9 22°", "delta_e_kj_per_mol": 1.81}
{"conformer": "3", "shape": "H12-O1-B2-O3 -178°; O1-B2-O3-H13 179°; O1-B2-C4-C5 96°; C6-C7-C8-C9 -97°", "delta_e_kj_per_mol": 10.89}
{"conformer": "4", "shape": "H12-O1-B2-O3 0°; O1-B2-O3-H13 0°; O1-B2-C4-C5 -5°; C6-C7-C8-C9 -95°", "delta_e_kj_per_mol": 14.06}

## CN(C)C(O)(O)Cc1ccccc1

{"conformer": "1", "shape": "C1-N2-C4-O5 -63°; N2-C4-O5-H20 -55°; N2-C4-O6-H21 -175°; N2-C4-C7-C8 170°; C4-C7-C8-C9 81°", "delta_e_kj_per_mol": 0.00}
{"conformer": "2", "shape": "C1-N2-C4-O5 63°; N2-C4-O5-H20 -73°; N2-C4-O6-H21 -171°; N2-C4-C7-C8 165°; C4-C7-C8-C9 -94°", "delta_e_kj_per_mol": 6.04}
{"conformer": "3", "shape": "C1-N2-C4-O5 -62°; N2-C4-O5-H20 -40°; N2-C4-O6-H21 48°; N2-C4-C7-C8 58°; C4-C7-C8-C9 68°", "delta_e_kj_per_mol": 8.85}
{"conformer": "4", "shape": "C1-N2-C4-O5 -175°; N2-C4-O5-H20 -72°; N2-C4-O6-H21 -155°; N2-C4-C7-C8 66°; C4-C7-C8-C9 96°", "delta_e_kj_per_mol": 10.29}
{"conformer": "5", "shape": "C1-N2-C4-O5 -55°; N2-C4-O5-H20 -49°; N2-C4-O6-H21 178°; N2-C4-C7-C8 -61°; C4-C7-C8-C9 -66°", "delta_e_kj_per_mol": 12.28}